# (CaS)10 clusters by shape (±1.7 kJ/mol), computed

| shape | neighbours per atom | length × width × height (Å) | energy above the lowest of the shapes tried (kJ/mol) |
| --- | --- | --- | --- |
| stack of 2 rings of 10 atoms | 3.0 | 8.6 × 8.2 × 2.9 | 354 |
| block of 2 × 2 × 5 atoms | 3.6 | 10.8 × 3.0 × 3.0 | 0 |
| hollow cage | 3.0 | 7.8 × 7.3 × 5.7 | 241 |

Lowest (Å):
20
Ca10S10
S       1.462      1.266      5.448
Ca     -1.165      1.172      5.341
Ca      1.204     -1.347      5.300
S      -1.422     -1.444      5.411
Ca      1.372      1.220      2.744
S      -1.403      1.468      2.722
S       1.435     -1.565      2.672
S       1.520      1.392      0.033
Ca      1.259     -1.346     -0.008
Ca     -1.340     -1.317      2.710
Ca     -1.231      1.332      0.037
S      -1.491     -1.407     -0.004
Ca      1.373      1.294     -2.682
S      -1.399      1.557     -2.642
S       1.420     -1.492     -2.694
S       1.457      1.415     -5.384
Ca      1.173     -1.199     -5.314
Ca     -1.353     -1.227     -2.714
Ca     -1.170      1.344     -5.269
S      -1.455     -1.267     -5.417

# (CsCl)3 clusters by shape (from a machine-learned potential, ±0.4 kcal/mol)

| shape | neighbours per atom | length × width × height (Å) | energy above the lowest (kcal/mol) |
| --- | --- | --- | --- |
| flat ring | 2.0 | 6.3 × 5.5 × 0.0 | 3.1 |
| chain | 1.7 | 15.7 × 0.1 × 0.0 | 34.8 |
| irregular | 2.7 | 5.1 × 3.3 × 3.3 | 0.0 |
| flat sheet | 2.3 | 6.4 × 3.4 × 0.0 | 1.0 |

Lowest (Å):
Cs -0.189 -0.361 12.863
Cl -0.790 -1.650 10.080
Cs 2.963 -2.746 15.494
Cl 3.022 -1.312 12.726
Cs 1.278 -3.721 11.173
Cl 0.147 -3.369 14.308

# (CsF)5 clusters by shape (machine-learned potential, ±0.017 eV)

| shape | neighbours per atom | length × width × height (Å) | energy above the lowest (eV) |
| --- | --- | --- | --- |
| irregular | 3.0 | 4.9 × 4.8 × 3.1 | 0.00 |
| flat sheet | 2.6 | 10.7 × 3.2 × 0.1 | 0.68 |
| flat ring | 2.0 | 8.2 × 8.2 × 0.1 | 1.26 |

Lowest (Å):
atom,x,y,z
Cs,2.343,-1.162,-1.768
Cs,2.196,-0.272,3.015
Cs,-1.717,-0.847,4.191
Cs,-1.048,-3.367,0.982
Cs,-0.742,0.560,0.481
F,-2.533,-1.235,1.672
F,-0.137,1.055,3.173
F,2.189,0.296,0.353
F,0.362,-2.314,3.091
F,-0.033,-1.860,-1.046